Conformers (computed, gas phase, atoms numbered as in the SMILES, hydrogens last, ±0.4 kJ/mol)

**C[C@@H](Cl)CCF**

conformer,shape,relative energy (kJ/mol)
1,C1-C2-C4-C5 173°; C2-C4-C5-F6 -62°,0.00
2,C1-C2-C4-C5 176°; C2-C4-C5-F6 -174°,4.54
3,C1-C2-C4-C5 61°; C2-C4-C5-F6 57°,4.69
4,C1-C2-C4-C5 -58°; C2-C4-C5-F6 74°,5.46
5,C1-C2-C4-C5 -60°; C2-C4-C5-F6 178°,8.79

14
C[C@@H](Cl)CCF conformer 1, 0.00 kJ/mol
C -1.220 1.491 0.260
C -0.717 0.125 -0.148
Cl -1.039 -0.117 -1.905
C 0.766 -0.056 0.120
C 1.258 -1.460 -0.121
F 0.601 -2.331 0.745
H -2.280 1.595 0.044
H -1.067 1.629 1.331
H -0.679 2.272 -0.273
H -1.283 -0.660 0.349
H 1.332 0.634 -0.508
H 0.957 0.210 1.163
H 1.047 -1.788 -1.137
H 2.325 -1.545 0.079

14
C[C@@H](Cl)CCF conformer 2, 4.54 kJ/mol
C 0.249 1.736 -0.870
C -0.049 0.735 0.225
Cl -1.716 1.029 0.846
C 0.078 -0.700 -0.249
C -0.131 -1.713 0.851
F 0.142 -2.981 0.357
H 0.142 2.754 -0.504
H 1.271 1.595 -1.223
H -0.432 1.594 -1.707
H 0.598 0.905 1.084
H -0.629 -0.883 -1.060
H 1.085 -0.830 -0.651
H -1.156 -1.710 1.214
H 0.546 -1.531 1.687

14
C[C@@H](Cl)CCF conformer 3, 4.69 kJ/mol
C -1.419 -0.637 0.443
C -0.757 0.374 -0.467
Cl -1.777 1.855 -0.538
C 0.638 0.790 -0.029
C 1.608 -0.367 0.024
F 1.665 -0.990 -1.218
H -2.437 -0.834 0.116
H -0.868 -1.577 0.423
H -1.451 -0.267 1.468
H -0.727 0.003 -1.488
H 1.018 1.547 -0.713
H 0.584 1.241 0.965
H 1.311 -1.121 0.751
H 2.612 -0.019 0.263

14
C[C@@H](Cl)CCF conformer 4, 5.46 kJ/mol
C -0.021 -1.355 -0.923
C 0.737 -0.064 -0.697
Cl 0.275 1.123 -1.975
C 0.541 0.570 0.673
C -0.883 0.910 1.043
F -1.592 -0.248 1.353
H 0.236 -1.777 -1.891
H 0.242 -2.070 -0.143
H -1.094 -1.190 -0.883
H 1.801 -0.223 -0.855
H 0.938 -0.115 1.426
H 1.131 1.486 0.721
H -0.906 1.544 1.927
H -1.403 1.408 0.226

**C[C@@H](Cl)CS(C)(=O)=O**

conformer,shape,relative energy (kJ/mol)
1,C1-C2-C4-S5 161°; C2-C4-S5-C6 80°,0.00
2,C1-C2-C4-S5 83°; C2-C4-S5-C6 76°,4.67
3,C1-C2-C4-S5 66°; C2-C4-S5-C6 -92°,5.92
4,C1-C2-C4-S5 -50°; C2-C4-S5-C6 -66°,8.02
5,C1-C2-C4-S5 166°; C2-C4-S5-C6 -162°,12.16

17
C[C@@H](Cl)CS(C)(=O)=O conformer 1, 0.00 kJ/mol
C -1.762 -0.371 -1.823
C -0.439 -0.330 -1.086
Cl 0.627 0.886 -1.877
C -0.628 0.011 0.378
S 0.729 -0.407 1.461
C 1.939 0.861 1.268
O 0.213 -0.310 2.795
O 1.289 -1.641 0.989
H -2.386 -1.160 -1.402
H -2.285 0.579 -1.728
H -1.603 -0.577 -2.878
H 0.090 -1.276 -1.172
H -0.887 1.058 0.531
H -1.431 -0.604 0.791
H 2.328 0.845 0.255
H 2.715 0.614 1.989
H 1.491 1.820 1.510

17
C[C@@H](Cl)CS(C)(=O)=O conformer 2, 4.67 kJ/mol
C 1.238 0.497 -1.817
C 0.828 -0.557 -0.813
Cl 2.025 -1.901 -0.836
C 0.744 -0.031 0.615
S -0.795 0.787 0.993
C -1.939 -0.547 1.186
O -0.633 1.417 2.269
O -1.208 1.555 -0.146
H 2.224 0.885 -1.565
H 1.277 0.073 -2.817
H 0.516 1.312 -1.798
H -0.112 -1.020 -1.106
H 1.512 0.718 0.808
H 0.850 -0.827 1.350
H -1.641 -1.155 2.034
H -1.985 -1.130 0.270
H -2.900 -0.076 1.374

17
C[C@@H](Cl)CS(C)(=O)=O conformer 3, 5.92 kJ/mol
C 0.574 -1.761 0.163
C 1.367 -0.518 0.499
Cl 3.067 -0.739 -0.046
C 0.870 0.764 -0.148
S -0.747 1.292 0.408
C -1.888 0.554 -0.723
O -0.815 2.709 0.209
O -0.976 0.731 1.709
H -0.421 -1.689 0.601
H 0.496 -1.891 -0.916
H 1.064 -2.638 0.580
H 1.419 -0.380 1.575
H 0.843 0.685 -1.235
H 1.515 1.602 0.116
H -1.791 -0.527 -0.702
H -2.873 0.852 -0.372
H -1.706 0.952 -1.717

17
C[C@@H](Cl)CS(C)(=O)=O conformer 4, 8.02 kJ/mol
C -0.696 -1.335 1.448
C -0.585 -1.334 -0.062
Cl -2.084 -0.641 -0.782
C 0.648 -0.665 -0.651
S 1.120 0.983 -0.146
C -0.149 2.070 -0.707
O 1.152 1.034 1.287
O 2.306 1.274 -0.897
H 0.221 -1.737 1.880
H -0.834 -0.331 1.837
H -1.534 -1.957 1.750
H -0.575 -2.359 -0.428
H 1.533 -1.235 -0.357
H 0.604 -0.652 -1.739
H -0.288 1.940 -1.777
H 0.230 3.067 -0.492
H -1.067 1.877 -0.164

**C[C@@H](Cl)C[S@](C)=O**

conformer,shape,relative energy (kJ/mol)
1,C1-C2-C4-S5 66°; C2-C4-S5-C6 171°,0.00
2,C1-C2-C4-S5 144°; C2-C4-S5-C6 66°,4.24
3,C1-C2-C4-S5 -56°; C2-C4-S5-C6 -173°,5.86
4,C1-C2-C4-S5 -173°; C2-C4-S5-C6 -55°,7.24
5,C1-C2-C4-S5 -59°; C2-C4-S5-C6 -106°,9.27

16
C[C@@H](Cl)C[S@](C)=O conformer 1, 0.00 kJ/mol
C 0.527 -1.689 1.404
C 0.049 -0.255 1.463
Cl 0.897 0.604 2.796
C 0.296 0.528 0.187
S -0.701 -0.168 -1.157
C -0.346 1.140 -2.333
O -2.115 -0.013 -0.739
H -0.008 -2.227 0.622
H 1.594 -1.726 1.189
H 0.345 -2.187 2.353
H -1.008 -0.205 1.711
H 1.346 0.483 -0.107
H -0.014 1.566 0.311
H 0.720 1.146 -2.554
H -0.911 0.913 -3.233
H -0.670 2.090 -1.913

16
C[C@@H](Cl)C[S@](C)=O conformer 2, 4.24 kJ/mol
C -0.985 1.034 1.860
C -0.157 0.224 0.884
Cl -0.018 -1.461 1.507
C -0.755 0.218 -0.514
S 0.471 0.234 -1.852
C 1.235 -1.366 -1.581
O 1.479 1.251 -1.458
H -1.004 2.075 1.538
H -0.557 0.983 2.858
H -2.007 0.659 1.901
H 0.861 0.610 0.836
H -1.292 1.153 -0.676
H -1.447 -0.609 -0.671
H 1.725 -1.374 -0.612
H 1.968 -1.482 -2.376
H 0.483 -2.150 -1.643

16
C[C@@H](Cl)C[S@](C)=O conformer 3, 5.86 kJ/mol
C -1.574 -0.885 1.310
C -1.411 -0.649 -0.177
Cl -2.536 0.650 -0.712
C -0.001 -0.303 -0.625
S 0.698 1.141 0.220
C 2.169 1.225 -0.809
O 1.150 0.674 1.554
H -0.887 -1.667 1.631
H -1.344 0.012 1.879
H -2.594 -1.194 1.525
H -1.729 -1.530 -0.732
H 0.013 -0.102 -1.696
H 0.675 -1.129 -0.392
H 1.893 1.485 -1.829
H 2.794 2.004 -0.381
H 2.685 0.268 -0.767

16
C[C@@H](Cl)C[S@](C)=O conformer 4, 7.24 kJ/mol
C 0.834 1.438 -1.649
C 0.439 0.194 -0.881
Cl 1.600 -1.129 -1.255
C 0.405 0.445 0.611
S 0.145 -0.987 1.699
C -1.378 -1.570 0.943
O -0.237 -0.389 3.002
H 0.116 2.234 -1.448
H 1.823 1.773 -1.343
H 0.848 1.240 -2.718
H -0.524 -0.171 -1.228
H -0.403 1.135 0.863
H 1.348 0.876 0.950
H -1.169 -1.990 -0.039
H -1.754 -2.349 1.602
H -2.093 -0.751 0.892

**C[C@@H](Cl)Cc1ccc(F)cc1**

conformer,shape,relative energy (kJ/mol)
1,C1-C2-C4-C5 65°; C2-C4-C5-C6 75°,0.00
2,C1-C2-C4-C5 173°; C2-C4-C5-C6 -81°,1.28
3,C1-C2-C4-C5 -54°; C2-C4-C5-C6 92°,2.41